Conformers, calculated (gas phase, atoms numbered as in the SMILES, hydrogens last, ±0.1 kcal/mol)

C=C(Cl)[C@@]1(C(C)(C)C)[C@H](Cc2nncc(C)c2S)CC[C@H]1N:

{"conformer": "1", "shape": "C1-C2-C4-C5 103°; C2-C4-C5-C6 -157°; C4-C9-C10-C11 -177°; C9-C10-C11-N12 103°; C15-C17-S18-H41 -174°", "relative_energy_kcal_per_mol": 0.00}
{"conformer": "2", "shape": "C1-C2-C4-C5 102°; C2-C4-C5-C6 -39°; C4-C9-C10-C11 -176°; C9-C10-C11-N12 103°; C15-C17-S18-H41 12°", "relative_energy_kcal_per_mol": 0.00}
{"conformer": "3", "shape": "C1-C2-C4-C5 -83°; C2-C4-C5-C6 74°; C4-C9-C10-C11 177°; C9-C10-C11-N12 -72°; C15-C17-S18-H41 170°", "relative_energy_kcal_per_mol": 1.58}
{"conformer": "4", "shape": "C1-C2-C4-C5 -3°; C2-C4-C5-C6 59°; C4-C9-C10-C11 166°; C9-C10-C11-N12 98°; C15-C17-S18-H41 -171°", "relative_energy_kcal_per_mol": 2.99}

C[C@@H](C=O)[C@H]1CO1:

{"conformer": "1", "shape": "C1-C2-C3-O4 -2°; C1-C2-C5-C6 96°", "relative_energy_kcal_per_mol": 0.00}
{"conformer": "2", "shape": "C1-C2-C3-O4 -150°; C1-C2-C5-C6 -155°", "relative_energy_kcal_per_mol": 0.87}
{"conformer": "3", "shape": "C1-C2-C3-O4 122°; C1-C2-C5-C6 -21°", "relative_energy_kcal_per_mol": 0.88}
{"conformer": "4", "shape": "C1-C2-C3-O4 -2°; C1-C2-C5-C6 -21°", "relative_energy_kcal_per_mol": 1.12}
{"conformer": "5", "shape": "C1-C2-C3-O4 3°; C1-C2-C5-C6 -137°", "relative_energy_kcal_per_mol": 1.87}

NC(=O)[C@H]1CC[C@H](c2cccs2)CC1:

{"conformer": "1", "shape": "H15-N1-C2-O3 -4°; N1-C2-C4-C5 122°; C6-C7-C8-C9 124°; C2 on C4 equatorial; C8 on C7 equatorial", "relative_energy_kcal_per_mol": 0.00}
{"conformer": "2", "shape": "H15-N1-C2-O3 -7°; N1-C2-C4-C5 -64°; C6-C7-C8-C9 120°; C2 on C4 equatorial; C8 on C7 equatorial", "relative_energy_kcal_per_mol": 1.59}
{"conformer": "3", "shape": "H15-N1-C2-O3 -2°; N1-C2-C4-C5 141°; C6-C7-C8-C9 126°", "relative_energy_kcal_per_mol": 5.89}
{"conformer": "4", "shape": "H15-N1-C2-O3 4°; N1-C2-C4-C5 166°; C6-C7-C8-C9 126°", "relative_energy_kcal_per_mol": 6.15}
{"conformer": "5", "shape": "H15-N1-C2-O3 5°; N1-C2-C4-C5 80°; C6-C7-C8-C9 119°", "relative_energy_kcal_per_mol": 6.28}

COc1ccc(C[C@@H](CC=O)[N+](=O)[O-])cc1:

{"conformer": "1", "shape": "C1-O2-C3-C4 -179°; C5-C6-C7-C8 99°; C6-C7-C8-C9 -54°; C7-C8-C9-C10 -71°; C8-C9-C10-O11 -4°", "relative_energy_kcal_per_mol": 0.00}
{"conformer": "2", "shape": "C1-O2-C3-C4 -179°; C5-C6-C7-C8 98°; C6-C7-C8-C9 -56°; C7-C8-C9-C10 -172°; C8-C9-C10-O11 13°", "relative_energy_kcal_per_mol": 0.04}
{"conformer": "3", "shape": "C1-O2-C3-C4 180°; C5-C6-C7-C8 71°; C6-C7-C8-C9 65°; C7-C8-C9-C10 -176°; C8-C9-C10-O11 7°", "relative_energy_kcal_per_mol": 0.06}
{"conformer": "4", "shape": "C1-O2-C3-C4 -1°; C5-C6-C7-C8 95°; C6-C7-C8-C9 178°; C7-C8-C9-C10 -75°; C8-C9-C10-O11 -4°", "relative_energy_kcal_per_mol": 0.26}

CC(C)(C)[C@@H](O)C(=O)OCCl:

{"conformer": "1", "shape": "C1-C2-C5-O6 -61°; C2-C5-O6-H22 99°; C2-C5-C7-O8 -98°; C5-C7-O9-C10 -175°; C7-O9-C10-Cl11 83°; hydrogen bond O6-H···O8 2.13 Å", "relative_energy_kcal_per_mol": 0.00}
{"conformer": "2", "shape": "C1-C2-C5-O6 175°; C2-C5-O6-H22 81°; C2-C5-C7-O8 82°; C5-C7-O9-C10 175°; C7-O9-C10-Cl11 -85°", "relative_energy_kcal_per_mol": 1.74}
{"conformer": "3", "shape": "C1-C2-C5-O6 177°; C2-C5-O6-H22 102°; C2-C5-C7-O8 -99°; C5-C7-O9-C10 -179°; C7-O9-C10-Cl11 178°; hydrogen bond O6-H···O8 2.11 Å", "relative_energy_kcal_per_mol": 2.07}
{"conformer": "4", "shape": "C1-C2-C5-O6 -64°; C2-C5-O6-H22 93°; C2-C5-C7-O8 81°; C5-C7-O9-C10 -177°; C7-O9-C10-Cl11 86°", "relative_energy_kcal_per_mol": 2.52}

OOCCS:

{"conformer": "1", "shape": "H6-O1-O2-C3 120°; O1-O2-C3-C4 65°; O2-C3-C4-S5 61°; C3-C4-S5-H11 -57°", "relative_energy_kcal_per_mol": 0.00}
{"conformer": "2", "shape": "H6-O1-O2-C3 118°; O1-O2-C3-C4 67°; O2-C3-C4-S5 179°; C3-C4-S5-H11 -67°", "relative_energy_kcal_per_mol": 0.41}
{"conformer": "3", "shape": "H6-O1-O2-C3 -119°; O1-O2-C3-C4 -68°; O2-C3-C4-S5 -176°; C3-C4-S5-H11 -69°", "relative_energy_kcal_per_mol": 0.46}
{"conformer": "4", "shape": "H6-O1-O2-C3 -129°; O1-O2-C3-C4 71°; O2-C3-C4-S5 62°; C3-C4-S5-H11 -51°", "relative_energy_kcal_per_mol": 0.51}
{"conformer": "5", "shape": "H6-O1-O2-C3 -112°; O1-O2-C3-C4 -179°; O2-C3-C4-S5 -67°; C3-C4-S5-H11 62°", "relative_energy_kcal_per_mol": 0.78}